Calculated geometry and vibrations (isolated molecules, Å, at the energy minimum)

**OB(O)COCOC(F)(F)F, C3H6BF3O4**

Vibrational wavenumbers, cm⁻¹: 11, 25, 46, 100, 140, 167, 218, 324, 391, 407, 443, 457, 500, 561, 588, 609, 646, 656, 696, 810, 855, 916, 975, 1030, 1048, 1064, 1149, 1194, 1207, 1246, 1269, 1305, 1314, 1350, 1428, 1457, 1475, 1490, 1525, 3016, 3068, 3073, 3152, 3833, 3860
Zero-point energy: 305.6 kJ/mol
Entropy at 298.15 K (vibrations below 60 cm^-1 counted as 60): 441.0 J/(mol K)
Rotational constants (GHz): 2.453, 0.464, 0.462

17
OB(O)COCOC(F)(F)F C3H6BF3O4
O -2.722 -0.445 0.715
H -0.184 -0.678 -1.305
F 3.199 0.345 1.680
H 1.280 1.655 1.074
C 2.531 -0.486 0.870
C 1.008 1.159 0.147
O -3.021 -0.933 -1.571
F 3.381 -1.381 0.402
O 1.984 0.157 -0.174
H -2.068 -0.074 1.313
H -3.871 -1.254 -1.261
F 1.631 -1.114 1.627
C -0.822 0.113 -0.904
O -0.253 0.634 0.306
H -0.871 0.904 -1.660
H 1.057 1.843 -0.699
B -2.259 -0.447 -0.560

**OB(O)COCc1ccc(F)cc1, C8H10BFO3**

Vibrational wavenumbers, cm⁻¹: 21, 29, 42, 101, 138, 154, 206, 315, 326, 392, 406, 422, 426, 461, 489, 510, 589, 594, 644, 662, 720, 776, 809, 833, 847, 865, 919, 952, 968, 979, 1025, 1031, 1037, 1070, 1115, 1136, 1176, 1235, 1243, 1264, 1270, 1309, 1321, 1344, 1398, 1424, 1449, 1471, 1488, 1501, 1553, 1646, 1659, 2990, 3008, 3033, 3095, 3180, 3187, 3216, 3218, 3814, 3860
Zero-point energy: 468.7 kJ/mol
Entropy at 298.15 K (vibrations below 60 cm^-1 counted as 60): 461.7 J/(mol K)
Rotational constants (GHz): 1.621, 0.331, 0.319

23
OB(O)COCc1ccc(F)cc1 C8H10BFO3
H -1.386 -0.373 -0.208
H 2.055 -0.425 -1.037
C 1.294 2.853 -1.109
O 0.026 -1.622 0.678
H -0.109 1.926 1.802
C 1.825 1.645 -1.532
O -3.384 -2.384 -0.514
C -1.331 -1.252 0.444
C 0.772 -0.610 1.333
H -0.467 -3.532 -0.199
C 0.438 1.848 0.871
H 2.358 1.595 -2.470
B -2.062 -2.486 -0.215
H 0.280 -0.337 2.273
C 0.602 2.981 0.079
H -1.813 -0.970 1.389
C 1.653 0.530 -0.725
H 1.734 -1.064 1.568
F 1.458 3.936 -1.885
H 0.201 3.941 0.365
O -1.382 -3.631 -0.480
C 0.961 0.619 0.484
H -3.725 -3.188 -0.912

**OB(O)COCc1ccncc1, C7H10BNO3**

Vibrational wavenumbers, cm⁻¹: 24, 30, 50, 121, 149, 199, 227, 314, 383, 394, 419, 461, 483, 517, 589, 626, 661, 677, 744, 802, 811, 837, 892, 919, 966, 984, 1006, 1008, 1027, 1051, 1069, 1088, 1106, 1153, 1232, 1241, 1248, 1258, 1281, 1320, 1354, 1404, 1423, 1445, 1473, 1488, 1495, 1531, 1613, 1649, 2995, 3008, 3037, 3084, 3170, 3174, 3188, 3201, 3817, 3860
Zero-point energy: 459.2 kJ/mol
Entropy at 298.15 K (vibrations below 60 cm^-1 counted as 60): 442.6 J/(mol K)
Rotational constants (GHz): 2.100, 0.419, 0.400

22
OB(O)COCc1ccncc1 C7H10BNO3
H -1.127 -2.923 -1.312
C -1.336 -0.423 -1.064
H 1.652 3.310 2.393
N 2.737 2.039 1.199
H -2.254 0.114 -0.796
H -0.607 -1.279 2.006
H -2.080 -1.461 -4.177
C 2.715 0.881 0.532
B -1.574 -1.360 -2.313
H -0.580 0.339 -1.282
C 0.471 0.377 1.194
H 3.621 0.627 -0.004
H 1.665 -0.900 -0.061
O -1.392 -2.701 -2.210
C 0.479 1.582 1.885
O -1.964 -0.803 -3.489
C 1.626 2.367 1.861
C -0.734 -0.531 1.223
H -1.629 0.056 1.457
O -0.921 -1.248 0.025
C 1.623 0.023 0.500
H -0.393 1.914 2.432

**OCCCOCB(O)O, C4H11BO4**

Vibrational wavenumbers, cm⁻¹: 33, 51, 85, 116, 122, 155, 210, 269, 290, 356, 444, 463, 476, 556, 592, 669, 796, 805, 915, 918, 951, 1015, 1037, 1076, 1092, 1120, 1157, 1164, 1220, 1244, 1255, 1291, 1301, 1326, 1357, 1415, 1444, 1458, 1474, 1489, 1490, 1530, 1534, 2981, 2986, 3004, 3018, 3044, 3048, 3058, 3106, 3805, 3860, 3862
Zero-point energy: 439.8 kJ/mol
Entropy at 298.15 K (vibrations below 60 cm^-1 counted as 60): 432.9 J/(mol K)
Rotational constants (GHz): 5.352, 0.510, 0.484

20
OCCCOCB(O)O C4H11BO4
O -0.085 -0.749 -0.106
H 1.355 0.719 0.016
O -0.878 -3.307 -0.465
B 0.032 -3.091 0.519
C -0.090 2.915 -0.803
H 0.991 3.055 -0.900
C -0.438 1.450 -0.929
H -0.578 3.480 -1.601
H -1.516 1.325 -0.823
C 0.267 0.604 0.106
C 0.537 -1.626 0.824
H 1.629 -1.558 0.740
H 0.287 -1.333 1.851
H 0.129 -4.965 0.983
H -0.020 0.911 1.115
H -0.338 4.298 0.552
O -0.536 3.364 0.472
H -0.159 1.103 -1.925
O 0.513 -4.128 1.254
H -1.102 -2.466 -0.878

**OCCCOCCO, C5H12O3**

Vibrational wavenumbers, cm⁻¹: 43, 55, 111, 140, 156, 230, 314, 332, 367, 400, 504, 516, 531, 818, 874, 907, 924, 947, 993, 1084, 1103, 1116, 1130, 1155, 1166, 1229, 1237, 1266, 1277, 1305, 1378, 1383, 1390, 1401, 1428, 1456, 1462, 1474, 1505, 1507, 1521, 1532, 2989, 2991, 3000, 3025, 3030, 3046, 3051, 3096, 3097, 3111, 3799, 3830
Zero-point energy: 464.9 kJ/mol
Entropy at 298.15 K (vibrations below 60 cm^-1 counted as 60): 404.6 J/(mol K)
Rotational constants (GHz): 3.229, 1.139, 0.908

20
OCCCOCCO C5H12O3
O -1.484 2.523 -0.110
H -0.304 2.291 -1.803
H 1.053 -2.724 0.882
O 0.325 0.300 -0.280
H 2.115 -0.560 0.278
C 0.767 1.630 -0.078
H 0.137 3.577 -0.672
H 0.810 1.848 0.994
H -1.252 -1.745 1.372
H 0.789 -2.317 -0.812
O -1.703 -1.566 -0.646
H -1.249 -3.221 0.406
C -0.966 -2.170 0.402
C 1.047 -0.639 0.505
H 0.907 -0.398 1.565
H -1.805 1.618 -0.136
C -0.221 2.552 -0.744
H -1.270 -0.726 -0.825
H 1.767 1.761 -0.507
C 0.537 -2.034 0.211

**OCCCOCOC(F)(F)F, C5H9F3O3**

Vibrational wavenumbers, cm⁻¹: 18, 26, 69, 85, 157, 180, 235, 243, 323, 352, 357, 438, 455, 524, 576, 603, 646, 714, 776, 845, 881, 935, 1003, 1044, 1070, 1105, 1128, 1152, 1181, 1202, 1222, 1256, 1272, 1308, 1316, 1346, 1391, 1404, 1413, 1436, 1464, 1473, 1514, 1524, 1532, 3022, 3047, 3053, 3072, 3081, 3099, 3110, 3162, 3865
Zero-point energy: 405.0 kJ/mol
Entropy at 298.15 K (vibrations below 60 cm^-1 counted as 60): 444.3 J/(mol K)
Rotational constants (GHz): 1.801, 0.680, 0.569

20
OCCCOCOC(F)(F)F C5H9F3O3
H 1.800 2.760 -0.691
F -1.074 -3.063 -1.876
F 0.590 -3.248 -0.519
H -0.375 2.887 0.431
H -1.252 0.649 -0.108
C 0.256 2.012 0.594
O -1.155 -1.948 -0.031
C 1.207 1.854 -0.582
O 0.513 1.675 -1.807
H 1.889 1.023 -0.400
C -0.534 -1.490 1.187
H 0.835 2.180 1.505
H -1.315 0.958 1.636
C -0.342 -2.416 -0.987
H 0.350 0.738 -1.925
F 0.311 -1.440 -1.639
H 0.150 -2.250 1.548
C -0.645 0.816 0.783
H -1.387 -1.368 1.855
O 0.178 -0.329 1.026